Electron affinities of radicals, calculated (gas phase, 298.15 K, from a machine-learned potential, ±0.6 kcal/mol)

radical: anion, electron affinity (kcal/mol)
NCC[N]C(=O)c1cccc(C2CC2)c1: NCC[N-]C(=O)c1cccc(C2CC2)c1, 69.8
NCC[N]C(=O)c1cccc(C=O)c1: NCC[N-]C(=O)c1cccc(C=O)c1, 77.6
NCC[N]C(=O)c1cccc(CO)c1: NCC[N-]C(=O)c1cccc(CO)c1, 73.5
NCCNC(=O)c1cccc(C[O])c1: NCCNC(=O)c1cccc(C[O-])c1, 56.7
NCC[N]C(=O)c1cccc(F)c1: NCC[N-]C(=O)c1cccc(F)c1, 73.6
NCC[N]C(=O)c1cccc(N)c1: NCC[N-]C(=O)c1cccc(N)c1, 68.6
[NH]c1cccc(C(=O)NCCN)c1: [NH-]c1cccc(C(=O)NCCN)c1, 44.3
NCC[N]C(=O)c1cccc(S)c1: NCC[N-]C(=O)c1cccc(S)c1, 73.7
NCCNC(=O)c1cccc([S])c1: NCCNC(=O)c1cccc([S-])c1, 60.2
[NH]CNC(=O)c1cccc(-c2ccccc2)c1: [NH-]CNC(=O)c1cccc(-c2ccccc2)c1, 35.2
NC[N]C(=O)c1cccc(-c2ccccc2)c1: NC[N-]C(=O)c1cccc(-c2ccccc2)c1, 72.1
[NH]CNC(=O)c1cccc(C(F)(F)F)c1: [NH-]CNC(=O)c1cccc(C(F)(F)F)c1, 41.6
NC[N]C(=O)c1cccc(C(F)(F)F)c1: NC[N-]C(=O)c1cccc(C(F)(F)F)c1, 77.0
[NH]CNC(=O)c1cccc(C(N)=O)c1: [NH-]CNC(=O)c1cccc(C(N)=O)c1, 38.8
NC[N]C(=O)c1cccc(C(N)=O)c1: NC[N-]C(=O)c1cccc(C(N)=O)c1, 76.5
[NH]C(=O)c1cccc(C(=O)NCN)c1: [NH-]C(=O)c1cccc(C(=O)NCN)c1, 77.8
[NH]CNC(=O)c1cccc(C=O)c1: [NH-]CNC(=O)c1cccc(C=O)c1, 39.3
NC[N]C(=O)c1cccc(C=O)c1: NC[N-]C(=O)c1cccc(C=O)c1, 77.4
[NH]CNC(=O)c1cccc(CO)c1: [NH-]CNC(=O)c1cccc(CO)c1, 36.4
NC[N]C(=O)c1cccc(CO)c1: NC[N-]C(=O)c1cccc(CO)c1, 73.1
NCNC(=O)c1cccc(C[O])c1: NCNC(=O)c1cccc(C[O-])c1, 58.4
[NH]CNC(=O)c1cccc(F)c1: [NH-]CNC(=O)c1cccc(F)c1, 38.5
NC[N]C(=O)c1cccc(F)c1: NC[N-]C(=O)c1cccc(F)c1, 74.0